**Heats of reaction (calculated, isolated molecules, 298.15 K, ±1 kcal/mol)**

reaction: reaction enthalpy (kcal/mol) | Gibbs energy of reaction (kcal/mol)
CC(=O)NCC(=O)Nc1cccc(S(C)(=O)=O)c1 + water (O) = CC(=O)NCC(=O)O + CS(=O)(=O)c1cccc(N)c1: 4.3 | 1.2
CC(=O)NCC(=O)Nc1cccc(S(C)(=O)=O)c1 + chlorine (ClCl) = CC(=O)NCC(=O)Nc1cc(Cl)cc(S(C)(=O)=O)c1 + hydrogen chloride (Cl): -28.2 | -27.5
CC(=O)NCC(=O)Nc1cccc(S(C)(=O)=O)c1 + nitric acid (O[N+](=O)[O-]) = CC(=O)NCC(=O)Nc1cc(S(C)(=O)=O)ccc1[N+](=O)[O-] + water (O): -26.0 | -24.4
CC(=O)NCC(=O)Nc1cccc(S(C)(=O)=O)c1 + nitric acid (O[N+](=O)[O-]) = CC(=O)NCC(=O)Nc1cccc(S(C)(=O)=O)c1[N+](=O)[O-] + water (O): -20.4 | -18.8